Computed geometry (isolated molecules, Å, at the energy minimum)

CC(=O)NC[C@]1(COc2ccccc2)CCCSCC1, C16H23NO2S:

Rotational constants (GHz): 0.383, 0.197, 0.144

43
CC(=O)NC[C@]1(COc2ccccc2)CCCSCC1
C 2.349 -3.726 -1.139
C 0.922 -3.289 -0.917
O -0.013 -3.828 -1.485
N 0.752 -2.258 -0.048
C -0.555 -1.793 0.365
C -0.994 -0.472 -0.293
C 0.106 0.567 -0.145
O 0.486 0.641 1.221
C 1.463 1.531 1.555
C 1.787 1.591 2.911
C 2.773 2.459 3.349
C 3.447 3.278 2.443
C 3.118 3.214 1.098
C 2.127 2.344 0.641
C -2.272 -0.046 0.443
C -2.927 1.264 0.020
C -3.227 1.383 -1.472
S -3.926 -0.096 -2.237
C -2.532 -1.284 -2.202
C -1.187 -0.696 -1.806
H 2.534 -3.773 -2.209
H 3.076 -3.064 -0.673
H 2.470 -4.729 -0.736
H 1.559 -1.891 0.424
H -0.550 -1.669 1.446
H -1.267 -2.576 0.108
H -0.247 1.544 -0.489
H 0.969 0.283 -0.756
H 1.252 0.952 3.600
H 3.016 2.500 4.401
H 4.214 3.955 2.786
H 3.631 3.845 0.385
H 1.888 2.314 -0.411
H -3.006 -0.847 0.335
H -2.039 0.018 1.508
H -2.306 2.114 0.318
H -3.861 1.354 0.575
H -2.348 1.696 -2.033
H -3.987 2.146 -1.643
H -2.797 -2.104 -1.535
H -2.466 -1.693 -3.207
H -0.415 -1.391 -2.142
H -1.015 0.231 -2.355

CC(=O)NC[C@]1(N)CC[C@H]1N(N)CCO, C9H20N4O2:

Rotational constants (GHz): 0.861, 0.395, 0.330

35
CC(=O)NC[C@]1(N)CC[C@H]1N(N)CCO
C -0.600 -2.395 3.349
C -0.730 -1.138 2.525
O 0.036 -0.196 2.672
N -1.745 -1.126 1.628
C -2.096 0.042 0.842
C -1.470 0.089 -0.545
N -1.940 1.309 -1.175
C -1.663 -1.123 -1.484
C -0.184 -0.986 -1.920
C 0.059 -0.169 -0.640
N 0.922 0.989 -0.728
N 0.626 1.828 0.399
C 2.325 0.577 -0.782
C 3.181 1.735 -1.256
O 2.684 2.245 -2.476
H 0.432 -2.733 3.310
H -0.832 -2.151 4.383
H -1.258 -3.196 3.017
H -2.339 -1.933 1.585
H -3.179 0.073 0.728
H -1.780 0.924 1.396
H -1.441 2.087 -0.756
H -1.698 1.312 -2.158
H -1.830 -2.046 -0.930
H -2.434 -1.012 -2.244
H 0.390 -1.900 -2.054
H -0.074 -0.360 -2.805
H 0.370 -0.832 0.179
H 0.879 1.353 1.268
H 1.182 2.668 0.312
H 2.668 0.202 0.193
H 2.397 -0.231 -1.513
H 3.217 2.522 -0.494
H 4.203 1.401 -1.425
H 1.725 2.170 -2.402

CC(=O)NC[C@]1(N)CC[C@@H]1N(N)CCO, C9H20N4O2:

Rotational constants (GHz): 0.702, 0.538, 0.349

35
CC(=O)NC[C@]1(N)CC[C@@H]1N(N)CCO
C -1.035 -2.554 2.627
C -0.199 -2.535 1.369
O 0.002 -3.545 0.711
N 0.294 -1.317 1.026
C 1.165 -1.143 -0.114
C 0.457 -0.653 -1.382
N -0.693 -1.451 -1.764
C 1.499 -0.453 -2.505
C 1.587 1.042 -2.126
C 0.229 0.887 -1.426
N 0.040 1.623 -0.187
N 0.228 3.030 -0.375
C -1.305 1.431 0.343
C -1.366 1.872 1.793
O -0.341 1.237 2.554
H -1.115 -1.575 3.096
H -2.027 -2.924 2.378
H -0.587 -3.256 3.327
H 0.100 -0.531 1.630
H 1.601 -2.118 -0.334
H 1.968 -0.456 0.158
H -1.309 -1.563 -0.965
H -0.381 -2.393 -1.976
H 2.411 -1.044 -2.435
H 1.038 -0.600 -3.479
H 2.382 1.227 -1.403
H 1.658 1.766 -2.933
H -0.588 1.086 -2.135
H 1.217 3.187 -0.518
H -0.244 3.323 -1.232
H -2.050 1.977 -0.252
H -1.536 0.369 0.274
H -2.313 1.574 2.237
H -1.269 2.955 1.862
H 0.484 1.530 2.153

CC(=O)NC[C@H]1C[C@H](C(N)=O)CCC[C@@H]1N, C11H21N3O2:

Rotational constants (GHz): 0.540, 0.514, 0.319

37
CC(=O)NC[C@H]1C[C@H](C(N)=O)CCC[C@@H]1N
C -0.017 -0.931 -3.607
C -0.610 -1.320 -2.278
O -0.379 -2.409 -1.768
N -1.386 -0.391 -1.680
C -2.040 -0.604 -0.398
C -1.328 0.017 0.814
C -0.112 -0.805 1.274
C 1.270 -0.500 0.663
C 2.134 -1.749 0.844
N 1.993 -2.701 -0.113
O 2.894 -1.878 1.789
C 1.971 0.665 1.360
C 1.334 2.036 1.188
C -0.131 2.150 1.601
C -1.089 1.514 0.599
N -2.385 2.199 0.695
H 1.061 -0.838 -3.486
H -0.203 -1.731 -4.318
H -0.413 0.004 -3.998
H -1.536 0.474 -2.165
H -2.122 -1.681 -0.264
H -3.052 -0.207 -0.479
H -2.059 -0.047 1.627
H -0.004 -0.697 2.355
H -0.353 -1.855 1.099
H 1.172 -0.303 -0.409
H 1.216 -2.678 -0.758
H 2.433 -3.584 0.075
H 3.003 0.711 1.008
H 2.032 0.417 2.421
H 1.422 2.357 0.145
H 1.920 2.747 1.773
H -0.295 1.733 2.598
H -0.386 3.211 1.669
H -0.631 1.648 -0.392
H -3.050 1.839 0.023
H -2.273 3.184 0.492

CC(=O)NC[C@H]1C[C@](C=O)(C(N)=O)N[C@@H](C)S1, C10H17N3O3S:

Rotational constants (GHz): 0.579, 0.301, 0.251

34
CC(=O)NC[C@H]1C[C@](C=O)(C(N)=O)N[C@@H](C)S1
C -2.850 -3.580 -1.090
C -1.611 -2.816 -1.486
O -0.511 -3.337 -1.548
N -1.817 -1.506 -1.801
C -0.742 -0.629 -2.205
C -0.249 0.244 -1.055
C 0.346 -0.583 0.071
C 0.798 0.276 1.265
C 1.517 -0.690 2.198
O 2.700 -0.637 2.417
C -0.435 0.770 2.048
N -0.229 1.913 2.733
O -1.473 0.135 2.075
N 1.698 1.371 0.964
C 1.318 2.242 -0.123
C 2.399 3.278 -0.353
S 0.991 1.393 -1.713
H -3.288 -4.026 -1.982
H -2.564 -4.378 -0.413
H -3.596 -2.945 -0.616
H -2.733 -1.120 -1.659
H -1.083 0.005 -3.024
H 0.069 -1.258 -2.567
H -1.088 0.836 -0.675
H -0.395 -1.296 0.431
H 1.202 -1.141 -0.316
H 0.875 -1.476 2.627
H 0.671 2.356 2.676
H -0.953 2.255 3.338
H 2.641 1.014 0.856
H 0.380 2.729 0.152
H 3.332 2.792 -0.639
H 2.111 3.963 -1.147
H 2.569 3.843 0.562